# Computed conformers (isolated molecules, atoms numbered as in the SMILES, hydrogens last, from a machine-learned potential, ±0.1 kcal/mol)

## CC(=O)Oc1cccc(Cl)c1

conformer  shape                               relative energy (kcal/mol)
1          C1-C2-O4-C5 -180°; C2-O4-C5-C6 79°  0.00
2          C1-C2-O4-C5 -2°; C2-O4-C5-C6 -91°   3.95

## CC(=O)NC/C=C/CC(C)C

conformer  shape                                                                                          relative energy (kcal/mol)
1          C1-C2-N4-C5 -179°; C2-N4-C5-C6 131°; N4-C5-C6-C7 120°; C6-C7-C8-C9 123°; C7-C8-C9-C10 175°     0.00
2          C1-C2-N4-C5 -174°; C2-N4-C5-C6 88°; N4-C5-C6-C7 118°; C6-C7-C8-C9 118°; C7-C8-C9-C10 172°      0.01
3          C1-C2-N4-C5 179°; C2-N4-C5-C6 131°; N4-C5-C6-C7 121°; C6-C7-C8-C9 -116°; C7-C8-C9-C10 65°      0.01
4          C1-C2-N4-C5 175°; C2-N4-C5-C6 -78°; N4-C5-C6-C7 110°; C6-C7-C8-C9 120°; C7-C8-C9-C10 177°      0.06
5          C1-C2-N4-C5 -178°; C2-N4-C5-C6 -134°; N4-C5-C6-C7 -118°; C6-C7-C8-C9 -114°; C7-C8-C9-C10 177°  0.44

## CC(=O)NC/C=C\CC(C)C

conformer  shape                                                                                         relative energy (kcal/mol)
1          C1-C2-N4-C5 -175°; C2-N4-C5-C6 96°; N4-C5-C6-C7 110°; C6-C7-C8-C9 -108°; C7-C8-C9-C10 -173°   0.00
2          C1-C2-N4-C5 174°; C2-N4-C5-C6 -88°; N4-C5-C6-C7 110°; C6-C7-C8-C9 105°; C7-C8-C9-C10 171°     0.13
3          C1-C2-N4-C5 -175°; C2-N4-C5-C6 -160°; N4-C5-C6-C7 -102°; C6-C7-C8-C9 117°; C7-C8-C9-C10 -62°  0.20
4          C1-C2-N4-C5 -179°; C2-N4-C5-C6 135°; N4-C5-C6-C7 121°; C6-C7-C8-C9 108°; C7-C8-C9-C10 -66°    0.20
5          C1-C2-N4-C5 178°; C2-N4-C5-C6 133°; N4-C5-C6-C7 113°; C6-C7-C8-C9 -106°; C7-C8-C9-C10 -61°    0.72

## N[C@@H](CCO)C[N+](=O)[O-]

conformer  shape                                                                                                                        relative energy (kcal/mol)
1          H10-N1-C2-C3 174°; N1-C2-C3-C4 60°; C2-C3-C4-O5 -66°; C3-C4-O5-H17 51°; N1-C2-C6-N7 178°; hydrogen bond O5-H···N1 2.06 Å     0.00
2          H10-N1-C2-C3 62°; N1-C2-C3-C4 -58°; C2-C3-C4-O5 -56°; C3-C4-O5-H17 -175°; N1-C2-C6-N7 -79°                                   0.58
3          H10-N1-C2-C3 -59°; N1-C2-C3-C4 78°; C2-C3-C4-O5 -54°; C3-C4-O5-H17 -178°; N1-C2-C6-N7 175°; hydrogen bond N1-H···O5 2.15 Å   0.71
4          H10-N1-C2-C3 59°; N1-C2-C3-C4 -176°; C2-C3-C4-O5 -72°; C3-C4-O5-H17 -172°; N1-C2-C6-N7 -73°; hydrogen bond N1-H···O9 2.28 Å  1.39
5          H10-N1-C2-C3 -180°; N1-C2-C3-C4 -55°; C2-C3-C4-O5 -52°; C3-C4-O5-H17 -171°; N1-C2-C6-N7 178°                                 1.58

## FC(F)(F)[C@@H]1CCC[C@H](C(F)(F)F)C1

conformer  shape                                                                           relative energy (kcal/mol)
1          F1-C2-C5-C6 -58°; C8-C9-C10-F11 58°; C2 on C5 equatorial; C10 on C9 equatorial  0.00
2          F1-C2-C5-C6 -62°; C8-C9-C10-F11 -66°                                            5.49
3          F1-C2-C5-C6 -54°; C8-C9-C10-F11 -59°                                            7.23

## O=C(Nc1ccccc1)N[C@@H]1CSCC[C@@H]1/C=N\O

conformer  shape                                                                                                                                                                        relative energy (kcal/mol)
1          O1-C2-N3-C4 -170°; C2-N3-C4-C5 -62°; O1-C2-N10-C11 -7°; C2-N10-C11-C12 -131°; C15-C16-C17-N18 77°; N10 on C11 axial; C17 on C16 equatorial                                   0.00
2          O1-C2-N3-C4 173°; C2-N3-C4-C5 57°; O1-C2-N10-C11 -8°; C2-N10-C11-C12 -129°; C15-C16-C17-N18 76°; N10 on C11 axial; C17 on C16 equatorial                                     0.08
3          O1-C2-N3-C4 -1°; C2-N3-C4-C5 -6°; O1-C2-N10-C11 -14°; C2-N10-C11-C12 -124°; C15-C16-C17-N18 77°; N10 on C11 axial; C17 on C16 equatorial                                     0.32
4          O1-C2-N3-C4 0°; C2-N3-C4-C5 13°; O1-C2-N10-C11 -13°; C2-N10-C11-C12 -89°; C15-C16-C17-N18 78°; N10 on C11 axial; C17 on C16 equatorial                                       0.52
5          O1-C2-N3-C4 -167°; C2-N3-C4-C5 -73°; O1-C2-N10-C11 8°; C2-N10-C11-C12 -78°; C15-C16-C17-N18 -45°; N10 on C11 axial; C17 on C16 equatorial; hydrogen bond N10-H···O19 2.02 Å  1.82